Computed proton affinities (gas phase, 298.15 K, ±0.6 kcal/mol):

**CC(C)(C)c1cc(C=O)c(CN)o1**

ion formed,atom,proton affinity (kcal/mol)
CC(C)(C)c1cc(C=O)c(C[NH3+])o1,N,227.9

**CC(C)(C)c1cc(C=O)oc1C(N)=O**

ion formed,atom,proton affinity (kcal/mol)
CC(C)(C)c1cc(C=O)oc1C(N)=[OH+],O,209.1
CC(C)(C)c1cc(C=[OH+])oc1C(N)=O,O,202.3